Bond lengths and angles, calculated (isolated molecules, atoms numbered as in the SMILES, hydrogens last):

COC[C@H]1C[C@@H]1C1CCC1

bond: length (Å)
C1-O2: 1.407
O2-C3: 1.412
C3-C4: 1.493
C4-C5: 1.505
C5-C6: 1.505
C6-C7: 1.494
C7-C8: 1.547
C8-C9: 1.544
C9-C10: 1.544
C6-C4: 1.500
C10-C7: 1.547

angle: value (degrees)
C1-O2-C3: 111.4
O2-C3-C4: 109.2
C3-C4-C5: 118.7
C3-C4-C6: 119.3
C5-C4-C6: 60.1
C4-C5-C6: 59.8
C5-C6-C7: 120.2
C5-C6-C4: 60.1
C7-C6-C4: 119.7
C6-C7-C8: 118.7
C6-C7-C10: 119.3
C8-C7-C10: 88.0
C7-C8-C9: 88.3
C8-C9-C10: 88.2

N#C[C@H]1CC[C@@H](N)C[C@@H]1NC(N)=O

bond: length (Å)
N1#C2: 1.157
C2-C3: 1.466
C3-C4: 1.533
C4-C5: 1.523
C5-C6: 1.526
C6-N7: 1.463
C6-C8: 1.524
C8-C9: 1.525
C9-N10: 1.459
N10-C11: 1.381
C11-N12: 1.378
C11=O13: 1.215
C9-C3: 1.533

angle: value (degrees)
N1-C2-C3: 178.2
C2-C3-C4: 111.1
C2-C3-C9: 110.9
C4-C3-C9: 110.4
C3-C4-C5: 110.3
C4-C5-C6: 111.9
C5-C6-N7: 109.1
C5-C6-C8: 110.4
N7-C6-C8: 109.1
C6-C8-C9: 112.1
C8-C9-N10: 110.9
C8-C9-C3: 108.6
N10-C9-C3: 109.4
C9-N10-C11: 117.8